## Computed isomers (gas phase, 298.15 K)

### C3H4N2O4 (±0.8 kJ/mol)

isomer: enthalpy above the lowest of these (kJ/mol)
- O=[N+]([O-])[C@@H]1C[C@@H]1[N+](=O)[O-]: 24.1
- O=[N+]([O-])[C@@H]1C[C@H]1[N+](=O)[O-]: 0.0

### C7H16BN3O3 (±1 kJ/mol)

- CN[C@@H]1CCCN[C@H]1B(O)O/C=N\O: 0.0
- CN[C@@H]1CCCN[C@@H]1B(O)O/C=N/O: 13.6
- CN[C@@H]1CCCN[C@@H]1B(O)O/C=N\O: 1.6
- CN[C@@H]1CCCN[C@H]1B(O)O/C=N/O: 7.2

### C4H8O2 (±0.7 kJ/mol)

- C[C@@H](O)[C@H]1CO1: 2.1
- C[C@@H](O)[C@@H]1CO1: 0.0

### C19H25N3O (±1.4 kJ/mol)

- N#C[C@@H]1CCC[C@H]2CCCC[C@]2(CC(=O)c2ccccn2)CN1: 0.0
- N#C[C@@H]1CCC[C@@H]2CCCC[C@]2(CC(=O)c2ccccn2)CN1: 15.0
- N#C[C@@H]1CCC[C@@H]2CCCC[C@@]2(CC(=O)c2ccccn2)CN1: 5.4
- N#C[C@@H]1CCC[C@H]2CCCC[C@@]2(CC(=O)c2ccccn2)CN1: 12.2

### C6H7F3O (±0.8 kJ/mol)

- O=C[C@@H]1CC[C@H]1C(F)(F)F: 0.0
- O=C[C@@H]1CC[C@@H]1C(F)(F)F: 7.7

### C16H20N2O (±1.2 kJ/mol)

- c1cc2c(nc1O[C@@H]1CC[C@@H]3C[C@H]3C1)N[C@@H]1CC[C@H]21: 122.6
- c1cc2c(nc1O[C@@H]1CC[C@@H]3C[C@@H]3C1)N[C@@H]1CC[C@@H]21: 113.7
- c1cc2c(nc1O[C@@H]1CC[C@@H]3C[C@H]3C1)N[C@@H]1CC[C@@H]21: 236.8
- c1cc2c(nc1O[C@@H]1CC[C@@H]3C[C@@H]3C1)N[C@@H]1CC[C@H]21: 0.0